**Calculated conformers (isolated molecules, atoms numbered as in the SMILES, hydrogens last, from a machine-learned potential, ±0.1 kcal/mol)**

Oc1cc(F)on1

| conformer | shape | relative energy (kcal/mol) |
| --- | --- | --- |
| 1 | H8-O1-C2-C3 180° | 0.00 |
| 2 | H8-O1-C2-C3 -1° | 3.91 |

CC(=O)c1cccc(Cc2ccc(C)cc2)c1

| conformer | shape | relative energy (kcal/mol) |
| --- | --- | --- |
| 1 | C1-C2-C4-C5 179°; C7-C8-C9-C10 -127°; C8-C9-C10-C11 54° | 0.00 |
| 2 | C1-C2-C4-C5 -2°; C7-C8-C9-C10 -53°; C8-C9-C10-C11 -63° | 0.08 |
| 3 | C1-C2-C4-C5 -2°; C7-C8-C9-C10 -63°; C8-C9-C10-C11 -63° | 0.08 |
| 4 | C1-C2-C4-C5 -1°; C7-C8-C9-C10 -47°; C8-C9-C10-C11 -61° | 0.12 |
| 5 | C1-C2-C4-C5 -3°; C7-C8-C9-C10 -66°; C8-C9-C10-C11 113° | 0.14 |

C[Si](C)(CCl)[C@H]1C[C@@H](/N=N/c2nnon2)CO1

| conformer | shape | relative energy (kcal/mol) |
| --- | --- | --- |
| 1 | C1-Si2-C4-Cl5 173°; C1-Si2-C6-C7 -66°; C7-C8-N9-N10 -122°; N9-N10-C11-N12 -5° | 0.00 |
| 2 | C1-Si2-C4-Cl5 -64°; C1-Si2-C6-C7 171°; C7-C8-N9-N10 -117°; N9-N10-C11-N12 1° | 0.00 |
| 3 | C1-Si2-C4-Cl5 -60°; C1-Si2-C6-C7 68°; C7-C8-N9-N10 -122°; N9-N10-C11-N12 -6° | 0.24 |
| 4 | C1-Si2-C4-Cl5 60°; C1-Si2-C6-C7 53°; C7-C8-N9-N10 -118°; N9-N10-C11-N12 1° | 0.30 |

CC(=O)O/C=C(/C1CC1)C(C)(C)C

| conformer | shape | relative energy (kcal/mol) |
| --- | --- | --- |
| 1 | C1-C2-O4-C5 -179°; C2-O4-C5-C6 -176°; C5-C6-C7-C8 -27°; C5-C6-C10-C11 -177° | 0.00 |
| 2 | C1-C2-O4-C5 -177°; C2-O4-C5-C6 -172°; C5-C6-C7-C8 -26°; C5-C6-C10-C11 -58° | 0.04 |

COc1cnc(C)nc1C(=O)O[C@H]1CCCC[C@H]2CSCC[C@H]2N1

| conformer | shape | relative energy (kcal/mol) |
| --- | --- | --- |
| 1 | C1-O2-C3-C4 -2°; N8-C9-C10-O11 123°; C9-C10-O12-C13 178°; C10-O12-C13-C14 -70°; C17 on C18 axial; N24 on C23 equatorial | 0.00 |
| 2 | C1-O2-C3-C4 2°; N8-C9-C10-O11 72°; C9-C10-O12-C13 179°; C10-O12-C13-C14 81°; C17 on C18 equatorial; N24 on C23 axial | 0.50 |
| 3 | C1-O2-C3-C4 -3°; N8-C9-C10-O11 119°; C9-C10-O12-C13 172°; C10-O12-C13-C14 164° | 3.53 |
| 4 | C1-O2-C3-C4 2°; N8-C9-C10-O11 -75°; C9-C10-O12-C13 175°; C10-O12-C13-C14 -82°; C17 on C18 equatorial; N24 on C23 axial; hydrogen bond N24-H···O11 2.11 Å | 3.65 |
| 5 | C1-O2-C3-C4 -81°; N8-C9-C10-O11 -62°; C9-C10-O12-C13 175°; C10-O12-C13-C14 162° | 5.00 |

COc1cnc(C)nc1C(=O)O[C@H]1CCCC[C@H]2CSCC[C@@H]2N1

| conformer | shape | relative energy (kcal/mol) |
| --- | --- | --- |
| 1 | C1-O2-C3-C4 0°; N8-C9-C10-O11 -60°; C9-C10-O12-C13 176°; C10-O12-C13-C14 94°; C17 on C18 equatorial; N24 on C23 equatorial | 0.00 |
| 2 | C1-O2-C3-C4 -2°; N8-C9-C10-O11 129°; C9-C10-O12-C13 171°; C10-O12-C13-C14 105°; C17 on C18 equatorial; N24 on C23 equatorial | 0.01 |
| 3 | C1-O2-C3-C4 3°; N8-C9-C10-O11 -124°; C9-C10-O12-C13 -176°; C10-O12-C13-C14 79°; C17 on C18 equatorial; N24 on C23 equatorial | 0.16 |
| 4 | C1-O2-C3-C4 0°; N8-C9-C10-O11 -87°; C9-C10-O12-C13 174°; C10-O12-C13-C14 86°; C17 on C18 equatorial; N24 on C23 equatorial | 2.93 |
| 5 | C1-O2-C3-C4 -5°; N8-C9-C10-O11 100°; C9-C10-O12-C13 -21°; C10-O12-C13-C14 160°; C17 on C18 equatorial; N24 on C23 equatorial | 3.50 |